A relaxed molecule, computed positions (bohr). Atoms in the order of the SMILES, hydrogens last

C=C(C)[C@@H]1C[C@H]1/C=C\CC(C)=O:

atom x y z
C1 0.794 4.531 -0.210
C2 0.088 3.556 -2.429
C3 0.310 5.014 -4.850
C4 -1.005 0.984 -2.716
C5 -3.815 0.621 -2.464
C6 -2.054 -0.491 -0.513
C7 -1.674 -3.249 -0.472
C8 -0.987 -4.657 1.509
C9 -0.383 -3.701 4.116
C10 2.473 -3.658 4.441
C11 3.825 -1.393 3.369
O12 3.579 -5.374 5.471
H13 1.527 6.434 -0.095
H14 0.664 3.467 1.525
H15 -1.533 5.181 -5.763
H16 1.551 4.035 -6.174
H17 1.060 6.901 -4.527
H18 -0.122 -0.151 -4.175
H19 -4.909 2.249 -1.900
H20 -4.747 -0.673 -3.738
H21 -2.026 0.465 1.289
H22 -1.987 -4.203 -2.261
H23 -0.750 -6.671 1.236
H24 -1.153 -4.969 5.541
H25 -1.144 -1.812 4.407
H26 3.445 0.234 4.577
H27 5.848 -1.737 3.316
H28 3.119 -0.941 1.487